## Conformers, computed (gas phase, atoms numbered as in the SMILES, hydrogens last, from a machine-learned potential, ±0.4 kJ/mol)

### CNc1cc2ccccc2cc1NC

| conformer | shape | ΔE (kJ/mol) |
| --- | --- | --- |
| 1 | C1-N2-C3-C4 -9°; C11-C12-N13-C14 -9° | 0.0 |
| 2 | C1-N2-C3-C4 103°; C11-C12-N13-C14 16° | 9.6 |
| 3 | C1-N2-C3-C4 -119°; C11-C12-N13-C14 -118° | 27.9 |

### CNc1cc2cnccc2nn1

| conformer | shape | ΔE (kJ/mol) |
| --- | --- | --- |
| 1 | C1-N2-C3-C4 -16° | 0.0 |
| 2 | C1-N2-C3-C4 168° | 6.1 |

### CNc1cc2conc2cc1C

| conformer | shape | ΔE (kJ/mol) |
| --- | --- | --- |
| 1 | C1-N2-C3-C4 -12° | 0.0 |
| 2 | C1-N2-C3-C4 108° | 18.4 |

### CNc1cc2ncoc2c([N+](=O)[O-])c1NC[C@H]1CC[C@H](Cl)CC1

| conformer | shape | ΔE (kJ/mol) |
| --- | --- | --- |
| 1 | C1-N2-C3-C4 -17°; C9-C10-N11-O12 -28°; C10-C14-N15-C16 -103°; C14-N15-C16-C17 -170°; N15-C16-C17-C18 65°; C16 on C17 equatorial; Cl21 on C20 equatorial; hydrogen bond N15-H···O13 1.96 Å | 0.0 |
| 2 | C1-N2-C3-C4 -17°; C9-C10-N11-O12 -28°; C10-C14-N15-C16 -103°; C14-N15-C16-C17 -169°; N15-C16-C17-C18 -61°; C16 on C17 equatorial; Cl21 on C20 equatorial; hydrogen bond N15-H···O13 1.95 Å | 1.1 |
| 3 | C1-N2-C3-C4 15°; C9-C10-N11-O12 -153°; C10-C14-N15-C16 116°; C14-N15-C16-C17 -84°; N15-C16-C17-C18 70°; C16 on C17 equatorial; Cl21 on C20 equatorial; hydrogen bond N15-H···O12 1.94 Å | 3.3 |
| 4 | C1-N2-C3-C4 16°; C9-C10-N11-O12 -155°; C10-C14-N15-C16 119°; C14-N15-C16-C17 -87°; N15-C16-C17-C18 65°; C16 on C17 axial; Cl21 on C20 axial; hydrogen bond N15-H···O12 1.92 Å | 8.1 |
| 5 | C1-N2-C3-C4 8°; C9-C10-N11-O12 123°; C10-C14-N15-C16 -14°; C14-N15-C16-C17 -153°; N15-C16-C17-C18 66°; C16 on C17 equatorial; Cl21 on C20 equatorial | 20.1 |

### CNc1cc2sc(CCc3nccnn3)nc2cn1

| conformer | shape | ΔE (kJ/mol) |
| --- | --- | --- |
| 1 | C1-N2-C3-C4 16°; S6-C7-C8-C9 81°; C7-C8-C9-C10 57°; C8-C9-C10-N11 71° | 0.0 |
| 2 | C1-N2-C3-C4 -167°; S6-C7-C8-C9 169°; C7-C8-C9-C10 -63°; C8-C9-C10-N11 159° | 1.8 |
| 3 | C1-N2-C3-C4 -167°; S6-C7-C8-C9 81°; C7-C8-C9-C10 57°; C8-C9-C10-N11 72° | 3.2 |
| 4 | C1-N2-C3-C4 -168°; S6-C7-C8-C9 -94°; C7-C8-C9-C10 59°; C8-C9-C10-N11 -113° | 3.6 |
| 5 | C1-N2-C3-C4 167°; S6-C7-C8-C9 97°; C7-C8-C9-C10 -58°; C8-C9-C10-N11 108° | 3.7 |

### CNc1cc2scnc2cc1B(O)O

| conformer | shape | ΔE (kJ/mol) |
| --- | --- | --- |
| 1 | C1-N2-C3-C4 -11°; C10-C11-B12-O13 -16°; C11-B12-O13-H22 -5°; C11-B12-O14-H23 180°; hydrogen bond N2-H···O14 1.95 Å | 0.0 |
| 2 | C1-N2-C3-C4 11°; C10-C11-B12-O13 3°; C11-B12-O13-H22 -179°; C11-B12-O14-H23 179°; hydrogen bond N2-H···O14 1.95 Å | 12.2 |
| 3 | C1-N2-C3-C4 -8°; C10-C11-B12-O13 30°; C11-B12-O13-H22 6°; C11-B12-O14-H23 1° | 12.5 |